## Effects of one substituent (calculated, gas phase, 298.15 K, from a machine-learned potential, ±2 kJ/mol)

### Bond dissociation enthalpy

substituent: molecule; product; bond dissociation enthalpy (kJ/mol)
mercapto: COP(=O)(O)OCS; CO[P](=O)O + [O]CS; 469.9
cyanomethyl: COP(=O)(O)OCCC#N; CO[P](=O)O + N#CCC[O]; 478.2
methylthio: COP(=O)(O)OCSC; CO[P](=O)O + CSC[O]; 465.2
dihydroxyboryl: COP(=O)(O)OCB(O)O; CO[P](=O)O + [O]CB(O)O; 461.4
carboxy: COP(=O)(O)OCC(=O)O; CO[P](=O)O + [O]CC(=O)O; 488.3
H: COP(=O)(O)OC; C[O] + CO[P](=O)O; 471.6
chloro: COP(=O)(O)OCCl; CO[P](=O)O + [O]CCl; 459.1
4-fluorophenyl: COP(=O)(O)OCc1ccc(F)cc1; CO[P](=O)O + [O]Cc1ccc(F)cc1; 474.2

### Deprotonation enthalpy

substituent: molecule; product; deprotonation enthalpy (kJ/mol)
aminomethyl: COCNC(=O)NCN; COCNC(=O)[N-]CN; 1495.8
propargyl: C#CCNC(=O)NCOC; C#CC[N-]C(=O)NCOC; 1472.0
silyl: COCNC(=O)N[SiH3]; COCNC(=O)[N-][SiH3]; 1455.1
cyanomethyl: COCNC(=O)NCC#N; COCNC(=O)[N-]CC#N; 1435.5
carboxymethyl: COCNC(=O)NCC(=O)O; COCNC(=O)[N-]CC(=O)O; 1414.6
ethyl: CCNC(=O)NCOC; CC[N-]C(=O)NCOC; 1497.3
H: COCNC(N)=O; COCNC([NH-])=O; 1496.8
2-oxopropyl: COCNC(=O)NCC(C)=O; COCNC(=O)[N-]CC(C)=O; 1455.9

### Proton affinity

substituent: molecule; product; proton affinity (kJ/mol)
2-oxopropyl: CC(=O)Cc1cc(C)n[nH]1; CC(=O)Cc1cc(C)[nH+][nH]1; 954.2
oxiranyl: Cc1cc(C2CO2)[nH]n1; Cc1cc(C2CO2)[nH][nH+]1; 926.1
hydroxy: Cc1cc(O)[nH]n1; Cc1cc(O)[nH][nH+]1; 927.3
aminomethyl: Cc1cc(CN)[nH]n1; Cc1cc(CN)[nH][nH+]1; 951.2
acetyl: CC(=O)c1cc(C)n[nH]1; CC(=O)c1cc(C)[nH+][nH]1; 899.3
mercapto: Cc1cc(S)[nH]n1; Cc1cc(S)[nH][nH+]1; 909.8
methylthio: CSc1cc(C)n[nH]1; CSc1cc(C)[nH+][nH]1; 931.9
carbamoyl: Cc1cc(C(N)=O)[nH]n1; Cc1cc(C(N)=O)[nH][nH+]1; 904.7